# Computed geometry (gas phase, Å, at the energy minimum)

## FC(F)c1ccccc1O[C@H]1CCCSC1, C12H14F2OS

Rotational constants (GHz): 0.850, 0.260, 0.219

30
C12H14F2OS
H 2.743 1.100 1.022
H -0.971 -1.727 -0.590
H -0.495 -0.328 -4.217
C 1.429 -0.188 2.174
H -2.049 -1.205 3.487
C 2.768 0.193 1.621
H -1.819 -0.416 1.184
F 3.669 0.368 2.623
H 0.900 0.936 -2.389
C -0.045 1.308 -1.986
H -2.147 0.205 -4.533
H 0.153 2.286 -1.547
C 1.282 -0.633 3.479
C -1.072 -0.919 3.125
C 0.311 -0.100 1.335
C -0.490 0.367 -0.882
C -0.944 -0.470 1.813
C -0.707 -1.047 -1.398
S -2.062 -1.104 -2.585
H 0.214 -1.409 -1.858
H -1.413 0.746 -0.435
H -2.004 1.854 -2.702
F 3.255 -0.807 0.831
C 0.031 -1.003 3.962
H -0.706 2.124 -3.858
C -1.080 1.432 -3.101
H -0.078 -1.352 4.978
O 0.561 0.378 0.086
C -1.391 0.095 -3.757
H 2.154 -0.683 4.115

## CN(C)c1ccc(O)o1, C6H9NO2

Rotational constants (GHz): 3.810, 1.119, 0.899

18
C6H9NO2
H -0.202 0.559 2.514
C 1.745 -0.574 -1.477
H -1.810 1.241 2.234
O 0.699 0.266 -1.239
O 2.281 -0.522 -2.709
C -1.902 0.920 -0.351
H -2.479 -0.013 -0.376
H 0.880 -1.448 1.547
N -0.735 0.812 0.516
C 1.002 -1.018 0.570
C -1.090 0.505 1.887
H -2.539 1.719 0.020
H -1.586 1.166 -1.360
C 1.993 -1.372 -0.422
C 0.263 -0.016 0.032
H 2.765 -2.116 -0.355
H 2.251 0.388 -3.018
H -1.534 -0.495 1.988

## N#CCOCC1CC1, C6H9NO

Rotational constants (GHz): 3.327, 1.446, 1.189

17
C6H9NO
H 1.113 -2.039 0.682
C -0.201 -1.846 -1.097
C -0.311 0.713 -0.949
C 0.502 -0.542 -0.848
H -1.310 0.540 -0.533
C -0.786 1.471 1.788
C 0.263 -1.504 0.287
H -1.263 -1.807 -1.290
H 0.921 2.629 1.416
H 1.516 -0.462 -1.216
O 0.287 1.843 -0.318
H 0.333 -2.608 -1.641
H -0.494 -1.242 1.013
N -1.784 1.259 2.332
C 0.481 1.701 1.062
H 1.155 0.876 1.301
H -0.422 1.018 -1.988

## C=C[C@H](Br)[C@@H](Oc1cc(C(F)F)sn1)N(CCO)C(C)=O, C12H15BrF2N2O3S

Rotational constants (GHz): 0.286, 0.142, 0.117

36
C12H15BrF2N2O3S
C -1.507 -0.378 -1.255
F 5.593 -2.282 -0.062
S 3.690 -0.067 0.254
C 0.217 2.955 -0.609
H -4.425 0.449 0.833
C 1.436 -0.702 0.857
N 2.111 0.352 0.471
O 0.116 -0.669 1.111
O -1.266 -2.194 -2.835
H 0.419 3.707 -1.364
H 1.151 2.621 -0.160
H -2.004 -1.013 -0.524
C -4.017 1.444 0.952
H -4.664 2.279 0.729
H -2.370 2.633 1.490
H 0.060 1.394 1.176
N -0.812 0.698 -0.559
H -0.406 3.394 0.169
H -2.332 -0.454 1.539
Br -1.347 0.574 3.561
H 1.721 -2.859 1.306
H 5.003 -2.791 1.761
C 2.155 -1.920 1.005
O -0.767 1.860 -2.483
F 4.169 -3.899 0.347
C -0.553 -1.225 -2.087
C 3.464 -1.702 0.693
C -1.841 0.507 1.667
C -2.765 1.631 1.363
C -0.484 1.812 -1.299
C -0.555 0.563 0.844
H -1.683 -1.747 -3.574
H 0.124 -1.776 -1.436
H 0.040 -0.575 -2.732
H -2.261 0.063 -1.905
C 4.590 -2.681 0.759

## CC(C)(C)[C@H]1CCC[C@H]1C(=O)c1ccnc(Br)n1, C14H19BrN2O

Rotational constants (GHz): 0.538, 0.192, 0.173

37
C14H19BrN2O
H -1.718 -0.068 0.561
H 0.829 -0.367 -3.810
C 0.523 -2.440 -0.330
H 0.582 -3.158 -1.147
C 0.203 0.028 1.455
H 0.627 -3.197 1.705
C -0.122 -3.045 0.933
C -1.206 3.391 1.549
C 1.461 0.483 -1.279
C 0.984 2.205 2.438
H 1.899 1.011 -2.126
H -1.273 -1.649 -1.157
H 1.389 -1.724 -2.833
H 1.536 -2.110 -0.106
H -0.496 1.465 -2.853
C 0.746 3.553 2.647
H -2.179 -2.341 1.076
N -0.357 4.166 2.204
C -0.872 0.773 -2.097
C 0.551 -1.048 -3.004
H -1.209 -1.913 2.479
C 0.203 -0.255 -1.742
H -0.582 -4.010 0.726
H 2.215 -0.194 -0.879
H -1.758 0.281 -2.503
C 0.013 1.506 1.732
H -0.302 -1.640 -3.341
C -0.360 -1.242 -0.703
N -1.096 2.098 1.280
H 1.451 4.175 3.182
H 1.239 1.234 -0.521
H 1.871 1.704 2.793
O 1.189 -0.511 1.917
C -1.185 -2.028 1.396
C -0.850 -0.711 0.672
H -1.177 1.356 -1.228
Br -2.773 4.225 0.914

## CC(C)(C)[C@H]1CCC[C@@H]1C(=O)c1ccnc(Br)n1, C14H19BrN2O

Rotational constants (GHz): 0.541, 0.169, 0.156

37
C14H19BrN2O
C -1.048 -2.401 1.119
C 2.592 0.135 0.476
N 2.840 -0.403 -0.722
C -1.900 0.950 -0.512
O 0.921 0.659 2.035
C 4.108 -0.388 -1.103
H -2.990 -1.378 1.087
H 5.730 1.017 1.293
H -1.322 -3.453 1.048
C -2.022 0.476 -1.960
H 0.405 -0.334 -0.941
C 4.884 0.623 0.747
C -1.004 2.189 -0.466
H 0.223 -2.586 -0.623
H -1.301 0.299 1.425
C 1.158 0.147 0.962
C 0.224 -2.074 0.339
H -3.707 2.141 -0.608
H -2.390 1.292 -2.583
C -1.313 -0.129 0.418
H -0.018 1.988 -0.890
H -3.238 1.682 1.032
H 3.372 1.102 2.228
H 1.135 -2.371 0.859
H -1.062 0.160 -2.371
H -2.723 -0.352 -2.055
C 3.600 0.673 1.265
C -3.288 1.336 -0.002
H -0.869 2.534 0.560
H -1.448 3.000 -1.045
H -3.976 0.492 -0.045
Br 4.464 -1.144 -2.794
C -2.075 -1.458 0.503
H -2.342 -1.816 -0.494
H -0.914 -2.157 2.175
C 0.138 -0.537 0.093
N 5.156 0.089 -0.449